**Proton affinities of COCC(=O)OCC(=O)OC, computed (gas phase, 298.15 K, machine-learned potential, ±2 kJ/mol)**

| ion formed | atom | proton affinity (kJ/mol) |
| --- | --- | --- |
| COCC(=[OH+])OCC(=O)OC | O | 859.5 |
| COCC(=O)OCC(=[OH+])OC | O | 858.4 |
| COC(=O)COC(=O)C[OH+]C | O | 855.8 |
| COCC(=O)[OH+]CC(=O)OC | O | 795.8 |